## Calculated effects of one substituent (isolated molecules, 298.15 K, machine-learned potential, ±2 kJ/mol)

### Bond dissociation enthalpy

| substituent | molecule | product | bond dissociation enthalpy (kJ/mol) |
| --- | --- | --- | --- |
| 4-fluorophenyl | CC(C)(C)[SiH2]Cc1ccc(F)cc1 | CC(C)(C)[SiH2][CH]c1ccc(F)cc1 + [H] | 367.5 |
| methylsulfinyl | CS(=O)C[SiH2]C(C)(C)C | CS(=O)[CH][SiH2]C(C)(C)C + [H] | 400.8 |
| allyl | C=CCC[SiH2]C(C)(C)C | C=CC[CH][SiH2]C(C)(C)C + [H] | 404.8 |
| dihydroxyboryl | CC(C)(C)[SiH2]CB(O)O | CC(C)(C)[SiH2][CH]B(O)O + [H] | 409.1 |
| methylsulfonyl | CC(C)(C)[SiH2]CS(C)(=O)=O | CC(C)(C)[SiH2][CH]S(C)(=O)=O + [H] | 417.0 |
| H | C[SiH2]C(C)(C)C | [CH2][SiH2]C(C)(C)C + [H] | 423.1 |

| substituent | molecule | product | bond dissociation enthalpy (kJ/mol) |
| --- | --- | --- | --- |
| acetamido | CC(=O)NCNS(=O)(=O)c1cccc(C)c1 | CC(=O)NCNS(=O)(=O)c1cc[c]c(C)c1 + [H] | 466.7 |
| aminomethyl | Cc1cccc(S(=O)(=O)NCCN)c1 | Cc1[c]ccc(S(=O)(=O)NCCN)c1 + [H] | 472.0 |
| methoxy | COCNS(=O)(=O)c1cccc(C)c1 | COCNS(=O)(=O)c1cc[c]c(C)c1 + [H] | 472.1 |
| cyclopropyl | Cc1cccc(S(=O)(=O)NCC2CC2)c1 | Cc1[c]ccc(S(=O)(=O)NCC2CC2)c1 + [H] | 472.1 |
| ethynyl | C#CCNS(=O)(=O)c1cccc(C)c1 | C#CCNS(=O)(=O)c1cc[c]c(C)c1 + [H] | 472.1 |
| phenyl | Cc1cccc(S(=O)(=O)NCc2ccccc2)c1 | Cc1[c]ccc(S(=O)(=O)NCc2ccccc2)c1 + [H] | 472.1 |
| carbamoyl | Cc1cccc(S(=O)(=O)NCC(N)=O)c1 | Cc1[c]ccc(S(=O)(=O)NCC(N)=O)c1 + [H] | 472.1 |
| methoxycarbonyl | COC(=O)CNS(=O)(=O)c1cccc(C)c1 | COC(=O)CNS(=O)(=O)c1cc[c]c(C)c1 + [H] | 472.2 |
| acetyl | CC(=O)CNS(=O)(=O)c1cccc(C)c1 | CC(=O)CNS(=O)(=O)c1cc[c]c(C)c1 + [H] | 472.2 |
| dimethylamino | Cc1cccc(S(=O)(=O)NCN(C)C)c1 | Cc1[c]ccc(S(=O)(=O)NCN(C)C)c1 + [H] | 472.3 |
| tert-butyl | Cc1cccc(S(=O)(=O)NCC(C)(C)C)c1 | Cc1[c]ccc(S(=O)(=O)NCC(C)(C)C)c1 + [H] | 472.3 |
| isopropyl | Cc1cccc(S(=O)(=O)NCC(C)C)c1 | Cc1[c]ccc(S(=O)(=O)NCC(C)C)c1 + [H] | 472.3 |
| ethyl | CCCNS(=O)(=O)c1cccc(C)c1 | CCCNS(=O)(=O)c1cc[c]c(C)c1 + [H] | 472.3 |
| H | CNS(=O)(=O)c1cccc(C)c1 | CNS(=O)(=O)c1cc[c]c(C)c1 + [H] | 472.3 |
| vinyl | C=CCNS(=O)(=O)c1cccc(C)c1 | C=CCNS(=O)(=O)c1cc[c]c(C)c1 + [H] | 472.3 |
| chloro | Cc1cccc(S(=O)(=O)NCCl)c1 | Cc1[c]ccc(S(=O)(=O)NCCl)c1 + [H] | 472.4 |
| acetoxy | CC(=O)OCNS(=O)(=O)c1cccc(C)c1 | CC(=O)OCNS(=O)(=O)c1cc[c]c(C)c1 + [H] | 472.4 |
| carboxy | Cc1cccc(S(=O)(=O)NCC(=O)O)c1 | Cc1[c]ccc(S(=O)(=O)NCC(=O)O)c1 + [H] | 472.4 |
| mercapto | Cc1cccc(S(=O)(=O)NCS)c1 | Cc1[c]ccc(S(=O)(=O)NCS)c1 + [H] | 472.4 |
| fluoro | Cc1cccc(S(=O)(=O)NCF)c1 | Cc1[c]ccc(S(=O)(=O)NCF)c1 + [H] | 472.4 |
| methyl | CCNS(=O)(=O)c1cccc(C)c1 | CCNS(=O)(=O)c1cc[c]c(C)c1 + [H] | 472.4 |
| hydroxy | Cc1cccc(S(=O)(=O)NCO)c1 | Cc1[c]ccc(S(=O)(=O)NCO)c1 + [H] | 472.5 |
| hydroxymethyl | Cc1cccc(S(=O)(=O)NCCO)c1 | Cc1[c]ccc(S(=O)(=O)NCCO)c1 + [H] | 472.5 |
| methylthio | CSCNS(=O)(=O)c1cccc(C)c1 | CSCNS(=O)(=O)c1cc[c]c(C)c1 + [H] | 472.6 |
| formyl | Cc1cccc(S(=O)(=O)NCC=O)c1 | Cc1[c]ccc(S(=O)(=O)NCC=O)c1 + [H] | 472.6 |
| amino | Cc1cccc(S(=O)(=O)NCN)c1 | Cc1[c]ccc(S(=O)(=O)NCN)c1 + [H] | 472.7 |
| trifluoromethyl | Cc1cccc(S(=O)(=O)NCC(F)(F)F)c1 | Cc1[c]ccc(S(=O)(=O)NCC(F)(F)F)c1 + [H] | 472.8 |
| bromo | Cc1cccc(S(=O)(=O)NCBr)c1 | Cc1[c]ccc(S(=O)(=O)NCBr)c1 + [H] | 472.8 |
| methylsulfonyl | Cc1cccc(S(=O)(=O)NCS(C)(=O)=O)c1 | Cc1[c]ccc(S(=O)(=O)NCS(C)(=O)=O)c1 + [H] | 472.9 |
| nitro | Cc1cccc(S(=O)(=O)NC[N+](=O)[O-])c1 | Cc1[c]ccc(S(=O)(=O)NC[N+](=O)[O-])c1 + [H] | 473.2 |
| cyano | Cc1cccc(S(=O)(=O)NCC#N)c1 | Cc1[c]ccc(S(=O)(=O)NCC#N)c1 + [H] | 473.6 |

### Proton affinity

| substituent | molecule | product | proton affinity (kJ/mol) |
| --- | --- | --- | --- |
| cyano | N#CCOC(=O)C(N)CN | N#CCOC(=O)C([NH3+])CN | 931.0 |
| trifluoromethyl | NCC(N)C(=O)OCC(F)(F)F | NCC([NH3+])C(=O)OCC(F)(F)F | 937.8 |
| nitro | NCC(N)C(=O)OC[N+](=O)[O-] | NCC([NH3+])C(=O)OC[N+](=O)[O-] | 938.1 |
| fluoro | NCC(N)C(=O)OCF | NCC([NH3+])C(=O)OCF | 938.7 |
| chloro | NCC(N)C(=O)OCCl | NCC([NH3+])C(=O)OCCl | 940.2 |
| bromo | NCC(N)C(=O)OCBr | NCC([NH3+])C(=O)OCBr | 943.3 |
| mercapto | NCC(N)C(=O)OCS | NCC([NH3+])C(=O)OCS | 945.4 |
| hydroxy | NCC(N)C(=O)OCO | NCC([NH3+])C(=O)OCO | 946.5 |
| ethynyl | C#CCOC(=O)C(N)CN | C#CCOC(=O)C([NH3+])CN | 949.5 |
| H | COC(=O)C(N)CN | COC(=O)C([NH3+])CN | 952.2 |
| methylthio | CSCOC(=O)C(N)CN | CSCOC(=O)C([NH3+])CN | 954.5 |
| methoxy | COCOC(=O)C(N)CN | COCOC(=O)C([NH3+])CN | 954.6 |
| methyl | CCOC(=O)C(N)CN | CCOC(=O)C([NH3+])CN | 955.4 |
| vinyl | C=CCOC(=O)C(N)CN | C=CCOC(=O)C([NH3+])CN | 955.8 |
| ethyl | CCCOC(=O)C(N)CN | CCCOC(=O)C([NH3+])CN | 957.0 |
| isopropyl | CC(C)COC(=O)C(N)CN | CC(C)COC(=O)C([NH3+])CN | 957.7 |
| cyclopropyl | NCC(N)C(=O)OCC1CC1 | NCC([NH3+])C(=O)OCC1CC1 | 959.1 |
| carboxy | NCC(N)C(=O)OCC(=O)O | NCC([NH3+])C(=O)OCC(=O)O | 959.6 |
| methylsulfonyl | CS(=O)(=O)COC(=O)C(N)CN | CS(=O)(=O)COC(=O)C([NH3+])CN | 959.7 |
| phenyl | NCC(N)C(=O)OCc1ccccc1 | NCC([NH3+])C(=O)OCc1ccccc1 | 960.2 |
| amino | NCOC(=O)C(N)CN | NCOC(=O)C([NH3+])CN | 960.8 |
| tert-butyl | CC(C)(C)COC(=O)C(N)CN | CC(C)(C)COC(=O)C([NH3+])CN | 960.8 |
| formyl | NCC(N)C(=O)OCC=O | NCC([NH3+])C(=O)OCC=O | 960.9 |
| acetoxy | CC(=O)OCOC(=O)C(N)CN | CC(=O)OCOC(=O)C([NH3+])CN | 964.7 |
| carbamoyl | NCC(N)C(=O)OCC(N)=O | NCC([NH3+])C(=O)OCC(N)=O | 966.1 |
| dimethylamino | CN(C)COC(=O)C(N)CN | CN(C)COC(=O)C([NH3+])CN | 967.9 |
| hydroxymethyl | NCC(N)C(=O)OCCO | NCC([NH3+])C(=O)OCCO | 971.4 |
| methoxycarbonyl | COC(=O)COC(=O)C(N)CN | COC(=O)COC(=O)C([NH3+])CN | 974.5 |
| benzyl | NCC(N)C(=O)OCCc1ccccc1 | NCC([NH3+])C(=O)OCCc1ccccc1 | 976.4 |
| acetyl | CC(=O)COC(=O)C(N)CN | CC(=O)COC(=O)C([NH3+])CN | 978.3 |
| acetamido | CC(=O)NCOC(=O)C(N)CN | CC(=O)NCOC(=O)C([NH3+])CN | 981.1 |
| aminomethyl | NCCOC(=O)C(N)CN | NCCOC(=O)C([NH3+])CN | 982.8 |